Bond strengths, computed (isolated molecules, 298.15 K, ±0.5 kcal/mol)

CSCC(O)CSC:

| bond | radicals formed | bond dissociation enthalpy (kcal/mol) |
| --- | --- | --- |
| C-S | methyl radical ([CH3]) + CSCC(O)C[S] | 73.6 |
| C-S | C[S] + [CH2]C(O)CSC | 73.8 |
| C-C | [CH2]SC + CSC[CH]O | 77.7 |
| C-O | CSC[CH]CSC + hydroxyl radical ([OH]) | 94.9 |
| C-H | [CH2]SCC(O)CSC + hydrogen atom ([H]) | 93.9 |
| C-H | CS[CH]C(O)CSC + hydrogen atom ([H]) | 94.0 |
| C-H | CSC[C](O)CSC + hydrogen atom ([H]) | 90.8 |
| O-H | CSCC([O])CSC + hydrogen atom ([H]) | 107.4 |

CSCC(O)C[N+](=O)[O-]:

| bond | radicals formed | bond dissociation enthalpy (kcal/mol) |
| --- | --- | --- |
| C-S | methyl radical ([CH3]) + O=[N+]([O-])CC(O)C[S] | 74.4 |
| C-S | C[S] + [CH2]C(O)C[N+](=O)[O-] | 73.9 |
| C-C | [CH2]SC + O=[N+]([O-])C[CH]O | 78.2 |
| C-O | CSC[CH]C[N+](=O)[O-] + hydroxyl radical ([OH]) | 94.7 |
| C-C | CSC[CH]O + [CH2][N+](=O)[O-] | 85.3 |
| C-H | [CH2]SCC(O)C[N+](=O)[O-] + hydrogen atom ([H]) | 94.6 |
| C-H | CS[CH]C(O)C[N+](=O)[O-] + hydrogen atom ([H]) | 93.9 |
| C-H | CSC[C](O)C[N+](=O)[O-] + hydrogen atom ([H]) | 91.7 |
| O-H | CSCC([O])C[N+](=O)[O-] + hydrogen atom ([H]) | 107.9 |
| C-H | CSCC(O)[CH][N+](=O)[O-] + hydrogen atom ([H]) | 98.8 |
| C-N | [CH2]C(O)CSC + O=[N+][O-] | 61.5 |